Bond strengths (calculated, isolated molecules, 298.15 K, some bonds left out, ±0.5 kcal/mol)

**SC1COC(S)C1**

| bond | radicals formed | bond dissociation enthalpy (kcal/mol) |
| --- | --- | --- |
| C-H | SC1[CH]C(S)OC1 + hydrogen atom, [H] | 96.4 |
| C-H | SC1[CH]OC(S)C1 + hydrogen atom, [H] | 94.0 |
| C-H | S[C]1COC(S)C1 + hydrogen atom, [H] | 92.8 |
| C-H | S[C]1CC(S)CO1 + hydrogen atom, [H] | 92.3 |
| S-H | [S]C1CC(S)CO1 + hydrogen atom, [H] | 87.9 |
| S-H | [S]C1COC(S)C1 + hydrogen atom, [H] | 87.9 |
| C-S | sulfanyl radical, [SH] + SC1C[CH]CO1 | 72.4 |
| C-S | SC1C[CH]OC1 + sulfanyl radical, [SH] | 71.0 |

**[N-]=[N+]=NC1CCCO1**

| bond | radicals formed | bond dissociation enthalpy (kcal/mol) |
| --- | --- | --- |
| C-H | [N-]=[N+]=NC1[CH]CCO1 + hydrogen atom, [H] | 100.0 |
| C-H | [N-]=[N+]=NC1C[CH]CO1 + hydrogen atom, [H] | 98.5 |
| C-H | [N-]=[N+]=NC1CC[CH]O1 + hydrogen atom, [H] | 95.1 |
| C-H | [N-]=[N+]=N[C]1CCCO1 + hydrogen atom, [H] | 91.7 |
| C-N | [N]=[N+]=[N-] + [CH]1CCCO1 | 73.0 |

**C#COC(=O)CC(=O)O**

| bond | radicals formed | bond dissociation enthalpy (kcal/mol) |
| --- | --- | --- |
| C-H | [C]#COC(=O)CC(=O)O + hydrogen atom, [H] | 130.8 |
| O-H | C#COC(=O)CC([O])=O + hydrogen atom, [H] | 111.5 |
| C-O | [C]#C + [O]C(=O)CC(=O)O | 110.5 |
| C-O | C#COC(=O)C[C]=O + hydroxyl radical, [OH] | 109.4 |
| C-H | C#COC(=O)[CH]C(=O)O + hydrogen atom, [H] | 93.8 |
| C-C | C#CO[C]=O + [CH2]C(=O)O | 87.6 |
| C-C | C#COC([CH2])=O + O=[C]O | 84.7 |
| C-O | C#C[O] + O=[C]CC(=O)O | 58.5 |

**C=COC(=O)CC(=O)O**

| bond | radicals formed | bond dissociation enthalpy (kcal/mol) |
| --- | --- | --- |
| C-H | [CH]=COC(=O)CC(=O)O + hydrogen atom, [H] | 114.3 |
| C-H | C=[C]OC(=O)CC(=O)O + hydrogen atom, [H] | 113.6 |
| O-H | C=COC(=O)CC([O])=O + hydrogen atom, [H] | 110.9 |
| C-O | C=COC(=O)C[C]=O + hydroxyl radical, [OH] | 109.3 |
| C-O | vinyl radical, [CH]=C + [O]C(=O)CC(=O)O | 102.0 |
| C-H | C=COC(=O)[CH]C(=O)O + hydrogen atom, [H] | 92.9 |
| C-C | C=CO[C]=O + [CH2]C(=O)O | 86.7 |
| C-C | [CH2]C(=O)OC=C + O=[C]O | 85.6 |
| C-O | C=C[O] + O=[C]CC(=O)O | 76.2 |

**CSOC(=O)CC(=O)O**

| bond | radicals formed | bond dissociation enthalpy (kcal/mol) |
| --- | --- | --- |
| O-H | CSOC(=O)CC([O])=O + hydrogen atom, [H] | 111.0 |
| C-O | CSOC(=O)C[C]=O + hydroxyl radical, [OH] | 109.3 |
| C-H | [CH2]SOC(=O)CC(=O)O + hydrogen atom, [H] | 94.2 |
| C-H | CSOC(=O)[CH]C(=O)O + hydrogen atom, [H] | 93.6 |
| C-C | [CH2]C(=O)OSC + O=[C]O | 86.3 |
| C-C | CSO[C]=O + [CH2]C(=O)O | 85.6 |
| C-S | methyl radical, [CH3] + O=C(O)CC(=O)O[S] | 73.9 |
| O-S | C[S] + [O]C(=O)CC(=O)O | 65.1 |
| C-O | CS[O] + O=[C]CC(=O)O | 60.9 |

**N#COC(=O)CC(=O)O**

| bond | radicals formed | bond dissociation enthalpy (kcal/mol) |
| --- | --- | --- |
| O-H | N#COC(=O)CC([O])=O + hydrogen atom, [H] | 112.4 |
| C-O | N#COC(=O)C[C]=O + hydroxyl radical, [OH] | 109.8 |
| C-O | [C]#N + [O]C(=O)CC(=O)O | 103.3 |
| C-H | N#COC(=O)[CH]C(=O)O + hydrogen atom, [H] | 97.0 |
| C-C | N#CO[C]=O + [CH2]C(=O)O | 89.1 |
| C-C | [CH2]C(=O)OC#N + O=[C]O | 84.3 |
| C-O | N#C[O] + O=[C]CC(=O)O | 70.1 |

**O=C(O)CC(=O)OF**

| bond | radicals formed | bond dissociation enthalpy (kcal/mol) |
| --- | --- | --- |
| O-H | [O]C(=O)CC(=O)OF + hydrogen atom, [H] | 111.7 |
| C-O | O=[C]CC(=O)OF + hydroxyl radical, [OH] | 109.5 |
| C-H | O=C(O)[CH]C(=O)OF + hydrogen atom, [H] | 94.9 |
| C-O | O=[C]CC(=O)O + [O]F | 88.5 |
| C-C | O=[C]O + [CH2]C(=O)OF | 85.4 |
| F-O | [O]C(=O)CC(=O)O + fluorine atom, [F] | 39.5 |

**O=C(O)CC(=O)OS**

| bond | radicals formed | bond dissociation enthalpy (kcal/mol) |
| --- | --- | --- |
| O-H | [O]C(=O)CC(=O)OS + hydrogen atom, [H] | 111.0 |
| C-O | O=[C]CC(=O)OS + hydroxyl radical, [OH] | 109.2 |
| C-H | O=C(O)[CH]C(=O)OS + hydrogen atom, [H] | 93.2 |
| C-C | [CH2]C(=O)O + O=[C]OS | 85.3 |
| C-C | O=[C]O + [CH2]C(=O)OS | 85.3 |
| S-H | O=C(O)CC(=O)O[S] + hydrogen atom, [H] | 83.0 |
| C-O | O=[C]CC(=O)O + [O]S | 64.5 |
| O-S | [O]C(=O)CC(=O)O + sulfanyl radical, [SH] | 62.4 |